## Bond strengths of Cc1ncc(C(C)C)cn1, computed (gas phase, 298.15 K, from a machine-learned potential, ±0.5 kcal/mol)

| bond | radicals formed | bond dissociation enthalpy (kcal/mol) |
| --- | --- | --- |
| C-C | [CH3] + CC(C)c1cn[c]nc1 | 102.7 |
| C-C | Cc1nc[c]cn1 + C[CH]C | 102.9 |
| C-C | C[CH]c1cnc(C)nc1 + [CH3] | 77.1 |
| C-H | [CH2]c1ncc(C(C)C)cn1 + [H] | 92.2 |
| C-H | Cc1n[c]c(C(C)C)cn1 + [H] | 104.9 |
| C-H | C[C](C)c1cnc(C)nc1 + [H] | 87.2 |
| C-H | [CH2]C(C)c1cnc(C)nc1 + [H] | 101.7 |